A relaxed molecule, computed positions (Å). Atoms in no particular order

{"atoms": ["H", "O", "C", "H", "F", "C", "O", "H", "H", "C", "O", "H", "H", "H", "C", "C"],
 "positions": [[-2.404, -0.118, -0.21], [2.756, -1.518, -1.055], [0.064, 0.837, -0.766], [0.118, 0.546, 1.356], [-2.348, -0.21, 1.796], [1.045, 0.053, -1.226], [-1.19, 2.053, 0.779], [-0.321, 1.616, -1.412], [-1.234, -1.284, 0.5], [-1.675, -0.294, 0.581], [1.287, -1.434, 0.636], [-1.715, 1.994, 1.581], [1.445, 0.21, -2.217], [3.105, -2.209, -0.477], [-0.604, 0.779, 0.572], [1.669, -1.021, -0.434]]}

Bonds of each atom but hydrogen, with their lengths:
O2: H14 0.966, C16 1.347
C3: C6 1.337, H8 1.083, C15 1.497
F5: C10 1.391
C6: C3 1.337, H13 1.080, C16 1.473
O7: H12 0.960, C15 1.418
C10: H1 1.090, F5 1.391, H9 1.087, C15 1.516
O11: C16 1.209
C15: C3 1.497, H4 1.091, O7 1.418, C10 1.516
C16: O2 1.347, C6 1.473, O11 1.209

Double bonds: C3=C6, O11=C16

C15 [C@@H]: H4, O7, C10 clockwise seen from C3
C6=C3 Z: C16 and C15 on the same side

SMILES: O=C(O)/C=C\[C@@H](O)CF

Atoms in the order of the SMILES: O11, C16, O2, C6, C3, C15, O7, C10, F5